**Reaction thermochemistry, calculated (isolated molecules, 298.15 K, ±0.8 kcal/mol)**

{"reaction": "CC(C(=O)c1cnsc1)(c1c(C(=O)O)c[nH]c1F)[N+](=O)[O-] + ClCl ⇌ O=C(O)c1c[nH]c(F)c1C(CCl)(C(=O)c1cnsc1)[N+](=O)[O-] + Cl", "type": "chlorination of a saturated carbon", "delta_h_kcal_per_mol": -25.3, "delta_g_kcal_per_mol": -24.4}
{"reaction": "CC(C(=O)c1cnsc1)(c1c(C(=O)O)c[nH]c1F)[N+](=O)[O-] + C#N ⇌ CC(c1c(C(=O)O)c[nH]c1F)([N+](=O)[O-])C(O)(C#N)c1cnsc1", "type": "addition of hydrogen cyanide to the carbonyl group", "delta_h_kcal_per_mol": -7.6, "delta_g_kcal_per_mol": 4.9}
{"reaction": "CC(C(=O)c1cnsc1)(c1c(C(=O)O)c[nH]c1F)[N+](=O)[O-] ⇌ CC(C(=O)c1cnsc1)(c1cc[nH]c1F)[N+](=O)[O-] + O=C=O", "type": "loss of carbon dioxide", "delta_h_kcal_per_mol": -4.4, "delta_g_kcal_per_mol": -16.1}
{"reaction": "CC(C(=O)c1cnsc1)(c1c(C(=O)O)c[nH]c1F)[N+](=O)[O-] + O[N+](=O)[O-] ⇌ CC(C(=O)c1cnsc1[N+](=O)[O-])(c1c(C(=O)O)c[nH]c1F)[N+](=O)[O-] + O", "type": "nitration of the aromatic ring with nitric acid", "delta_h_kcal_per_mol": -16.7, "delta_g_kcal_per_mol": -15.1}
{"reaction": "CC(C(=O)c1cnsc1)(c1c(C(=O)O)c[nH]c1F)[N+](=O)[O-] + CN ⇌ CN=C(c1cnsc1)C(C)(c1c(C(=O)O)c[nH]c1F)[N+](=O)[O-] + O", "type": "imine formation with methylamine", "delta_h_kcal_per_mol": -2.6, "delta_g_kcal_per_mol": -1.1}
{"reaction": "CC(C(=O)c1cnsc1)(c1c(C(=O)O)c[nH]c1F)[N+](=O)[O-] + ClCl ⇌ CC(C(=O)c1cnsc1Cl)(c1c(C(=O)O)c[nH]c1F)[N+](=O)[O-] + Cl", "type": "chlorination of the aromatic ring", "delta_h_kcal_per_mol": -23.3, "delta_g_kcal_per_mol": -22.5}
{"reaction": "CC(C(=O)c1cnsc1)(c1c(C(=O)O)c[nH]c1F)[N+](=O)[O-] + [H][H] ⇌ CC(c1c(C(=O)O)c[nH]c1F)(C(O)c1cnsc1)[N+](=O)[O-]", "type": "hydrogenation of the C=O bond", "delta_h_kcal_per_mol": -16.1, "delta_g_kcal_per_mol": -7.2}
{"reaction": "CC(C(=O)c1cnsc1)(c1c(C(=O)O)c[nH]c1F)[N+](=O)[O-] + CO ⇌ COC(=O)c1c[nH]c(F)c1C(C)(C(=O)c1cnsc1)[N+](=O)[O-] + O", "type": "esterification with methanol", "delta_h_kcal_per_mol": -5.1, "delta_g_kcal_per_mol": -3.8}
{"reaction": "NCCCCC(F)(F)F + C ⇌ CCCCCN + FC(F)F", "type": "exchange of groups with methane", "delta_h_kcal_per_mol": 10.5, "delta_g_kcal_per_mol": 8.6}
{"reaction": "NCCCCC(F)(F)F + ClCl ⇌ NCC(Cl)CCC(F)(F)F + Cl", "type": "chlorination of a saturated carbon", "delta_h_kcal_per_mol": -32.3, "delta_g_kcal_per_mol": -31.3}
{"reaction": "NCCCCC(F)(F)F + C ⇌ CCCCC(F)(F)F + CN", "type": "exchange of groups with methane", "delta_h_kcal_per_mol": 4.3, "delta_g_kcal_per_mol": 2.2}
{"reaction": "NCCCCC(F)(F)F + ClCl ⇌ NC(Cl)CCCC(F)(F)F + Cl", "type": "chlorination of a saturated carbon", "delta_h_kcal_per_mol": -36.2, "delta_g_kcal_per_mol": -35.3}
{"reaction": "CC(C)CNS(=O)(=O)c1cccc(C(F)(F)F)c1 + ClCl ⇌ CC(C)C(Cl)NS(=O)(=O)c1cccc(C(F)(F)F)c1 + Cl", "type": "chlorination of a saturated carbon", "delta_h_kcal_per_mol": -31.8, "delta_g_kcal_per_mol": -30.8}
{"reaction": "CC(C)CNS(=O)(=O)c1cccc(C(F)(F)F)c1 + ClCl ⇌ CC(C)CNS(=O)(=O)c1cc(Cl)cc(C(F)(F)F)c1 + Cl", "type": "chlorination of the aromatic ring", "delta_h_kcal_per_mol": -27.7, "delta_g_kcal_per_mol": -27.0}
{"reaction": "CC(C)CNS(=O)(=O)c1cccc(C(F)(F)F)c1 + O[N+](=O)[O-] ⇌ CC(C)CNS(=O)(=O)c1ccc([N+](=O)[O-])c(C(F)(F)F)c1 + O", "type": "nitration of the aromatic ring with nitric acid", "delta_h_kcal_per_mol": -20.5, "delta_g_kcal_per_mol": -18.8}
{"reaction": "CC(C)CNS(=O)(=O)c1cccc(C(F)(F)F)c1 + C ⇌ CC + CCCNS(=O)(=O)c1cccc(C(F)(F)F)c1", "type": "exchange of groups with methane", "delta_h_kcal_per_mol": 4.7, "delta_g_kcal_per_mol": 3.4}
{"reaction": "CC(C)CNS(=O)(=O)c1cccc(C(F)(F)F)c1 + ClCl ⇌ CC(CCl)CNS(=O)(=O)c1cccc(C(F)(F)F)c1 + Cl", "type": "chlorination of a saturated carbon", "delta_h_kcal_per_mol": -28.4, "delta_g_kcal_per_mol": -27.0}
{"reaction": "CC(C)CNS(=O)(=O)c1cccc(C(F)(F)F)c1 + O[N+](=O)[O-] ⇌ CC(C)CNS(=O)(=O)c1cc(C(F)(F)F)ccc1[N+](=O)[O-] + O", "type": "nitration of the aromatic ring with nitric acid", "delta_h_kcal_per_mol": -23.3, "delta_g_kcal_per_mol": -21.5}
{"reaction": "CC(C)CNS(=O)(=O)c1cccc(C(F)(F)F)c1 + C ⇌ CCC + CCNS(=O)(=O)c1cccc(C(F)(F)F)c1", "type": "exchange of groups with methane", "delta_h_kcal_per_mol": 4.8, "delta_g_kcal_per_mol": 2.4}
{"reaction": "CC(C)CNS(=O)(=O)c1cccc(C(F)(F)F)c1 + ClCl ⇌ CC(C)CNS(=O)(=O)c1ccc(Cl)c(C(F)(F)F)c1 + Cl", "type": "chlorination of the aromatic ring", "delta_h_kcal_per_mol": -25.6, "delta_g_kcal_per_mol": -24.8}
{"reaction": "C=CC1CCC(OC(C)=O)CC1Br + Br ⇌ CC(=O)OC1CCC(CCBr)C(Br)C1", "type": "addition of hydrogen bromide to the C=C bond", "delta_h_kcal_per_mol": -17.5, "delta_g_kcal_per_mol": -6.1}
{"reaction": "C=CC1CCC(OC(C)=O)CC1Br + O ⇌ CC(=O)OC1CCC(CCO)C(Br)C1", "type": "addition of water to the C=C bond", "delta_h_kcal_per_mol": -7.9, "delta_g_kcal_per_mol": 3.3}
{"reaction": "C=CC1CCC(OC(C)=O)CC1Br + O ⇌ CC(=O)OC1CCC(C(C)O)C(Br)C1", "type": "addition of water to the C=C bond", "delta_h_kcal_per_mol": -12.6, "delta_g_kcal_per_mol": -1.1}
{"reaction": "C=CC1CCC(OC(C)=O)CC1Br + [H][H] ⇌ CCC1CCC(OC(C)=O)CC1Br", "type": "hydrogenation of the C=C bond", "delta_h_kcal_per_mol": -30.1, "delta_g_kcal_per_mol": -21.6}
{"reaction": "C=CC1CCC(OC(C)=O)CC1Br + ClCl ⇌ C=CC1CCC(Cl)(OC(C)=O)CC1Br + Cl", "type": "chlorination of a saturated carbon", "delta_h_kcal_per_mol": -28.0, "delta_g_kcal_per_mol": -26.9}
{"reaction": "C=CC1CCC(OC(C)=O)CC1Br + Cl ⇌ C=CC1CCC(OC(C)=O)CC1Cl + Br", "type": "exchange of bromine for chlorine", "delta_h_kcal_per_mol": 2.0, "delta_g_kcal_per_mol": 2.0}
{"reaction": "C=CC1CCC(OC(C)=O)CC1Br + C=CC=C ⇌ CC(=O)OC1CCC(C2CC=CCC2)C(Br)C1", "type": "Diels-Alder reaction with 1,3-butadiene", "delta_h_kcal_per_mol": -38.5, "delta_g_kcal_per_mol": -23.2}
{"reaction": "C=CC1CCC(OC(C)=O)CC1Br ⇌ C=CC1C=CC(OC(C)=O)CC1 + Br", "type": "loss of hydrogen bromide", "delta_h_kcal_per_mol": 18.7, "delta_g_kcal_per_mol": 7.5}
{"reaction": "CSC(=O)C[Si](C)(C)C + ClCl ⇌ CSC(=O)C[Si](C)(C)CCl + Cl", "type": "chlorination of a saturated carbon", "delta_h_kcal_per_mol": -25.6, "delta_g_kcal_per_mol": -25.0}
{"reaction": "CSC(=O)C[Si](C)(C)C + C ⇌ CC[Si](C)(C)C + CSC=O", "type": "exchange of groups with methane", "delta_h_kcal_per_mol": 14.5, "delta_g_kcal_per_mol": 12.0}
{"reaction": "CSC(=O)C[Si](C)(C)C + OO ⇌ CS(=O)C(=O)C[Si](C)(C)C + O", "type": "oxidation of the sulfur atom with hydrogen peroxide", "delta_h_kcal_per_mol": -43.3, "delta_g_kcal_per_mol": -41.5}
{"reaction": "CSC(=O)C[Si](C)(C)C + C ⇌ CSC(C)=O + C[Si](C)(C)C", "type": "exchange of groups with methane", "delta_h_kcal_per_mol": 4.1, "delta_g_kcal_per_mol": 2.5}
{"reaction": "CSC(=O)C[Si](C)(C)C + ClCl ⇌ C[Si](C)(C)CC(=O)SCCl + Cl", "type": "chlorination of a saturated carbon", "delta_h_kcal_per_mol": -26.2, "delta_g_kcal_per_mol": -24.9}
{"reaction": "CC(C)(C)CC(C)(C)C#N + ClCl ⇌ CC(C)(C)C(Cl)C(C)(C)C#N + Cl", "type": "chlorination of a saturated carbon", "delta_h_kcal_per_mol": -27.2, "delta_g_kcal_per_mol": -26.2}
{"reaction": "CC(C)(C)CC(C)(C)C#N + ClCl ⇌ CC(C)(C)CC(C)(C#N)CCl + Cl", "type": "chlorination of a saturated carbon", "delta_h_kcal_per_mol": -26.9, "delta_g_kcal_per_mol": -26.1}
{"reaction": "CC(C)(C)CC(C)(C)C#N + C ⇌ CC(C)C#N + CCC(C)(C)C", "type": "exchange of groups with methane", "delta_h_kcal_per_mol": 1.2, "delta_g_kcal_per_mol": -2.1}
{"reaction": "CC(C)(C)CC(C)(C)C#N + O ⇌ CC(C)(C)CC(C)(C)C(N)=O", "type": "addition of water to the C≡N bond", "delta_h_kcal_per_mol": -16.5, "delta_g_kcal_per_mol": -5.2}